Conformers (computed, gas phase, atoms numbered as in the SMILES, hydrogens last, ±0.1 kcal/mol)

CC(C)(C)[C@H]1C=CCC[C@H]1C=O:

conformer,shape,energy above the lowest (kcal/mol)
1,C1-C2-C5-C6 67°; C9-C10-C11-O12 -107°,0.00
2,C1-C2-C5-C6 165°; C9-C10-C11-O12 6°,1.62
3,C1-C2-C5-C6 -172°; C9-C10-C11-O12 6°,1.90
4,C1-C2-C5-C6 -73°; C9-C10-C11-O12 -136°,3.13

CC(=O)[C@H](O)/C=C/c1ccccc1:

conformer,shape,energy above the lowest (kcal/mol)
1,C1-C2-C4-O5 179°; C2-C4-O5-H18 3°; C2-C4-C6-C7 -112°; C6-C7-C8-C9 -175°; hydrogen bond O5-H···O3 1.97 Å,0.00
2,C1-C2-C4-O5 179°; C2-C4-O5-H18 3°; C2-C4-C6-C7 -112°; C6-C7-C8-C9 -168°; hydrogen bond O5-H···O3 1.97 Å,0.03
3,C1-C2-C4-O5 178°; C2-C4-O5-H18 3°; C2-C4-C6-C7 114°; C6-C7-C8-C9 -166°; hydrogen bond O5-H···O3 1.97 Å,0.11
4,C1-C2-C4-O5 -159°; C2-C4-O5-H18 -25°; C2-C4-C6-C7 12°; C6-C7-C8-C9 -178°; hydrogen bond O5-H···O3 2.08 Å,2.21
5,C1-C2-C4-O5 22°; C2-C4-O5-H18 180°; C2-C4-C6-C7 111°; C6-C7-C8-C9 -167°,2.74

CC(=O)[C@H](O)/C=C\c1ccccc1:

conformer,shape,energy above the lowest (kcal/mol)
1,C1-C2-C4-O5 -178°; C2-C4-O5-H18 0°; C2-C4-C6-C7 -139°; C6-C7-C8-C9 -40°; hydrogen bond O5-H···O3 1.98 Å,0.00
2,C1-C2-C4-O5 180°; C2-C4-O5-H18 2°; C2-C4-C6-C7 -109°; C6-C7-C8-C9 -53°; hydrogen bond O5-H···O3 1.99 Å,0.18
3,C1-C2-C4-O5 -178°; C2-C4-O5-H18 0°; C2-C4-C6-C7 -106°; C6-C7-C8-C9 -52°; hydrogen bond O5-H···O3 1.98 Å,0.23
4,C1-C2-C4-O5 -169°; C2-C4-O5-H18 -7°; C2-C4-C6-C7 -113°; C6-C7-C8-C9 -52°; hydrogen bond O5-H···O3 1.99 Å,0.40
5,C1-C2-C4-O5 173°; C2-C4-O5-H18 16°; C2-C4-C6-C7 41°; C6-C7-C8-C9 39°; hydrogen bond O5-H···O3 2.00 Å,1.67